Vibrations of O=[N+]([O-])[C@H]1CCCCc2cnccc2S1, C10H12N2O2S (calculated, gas phase, harmonic)

Frequencies (harmonic, cm-1): 37, 60, 84, 117, 160, 173, 227, 230, 285, 303, 319, 362, 382, 428, 446, 473, 533, 566, 603, 658, 705, 729, 738, 770, 795, 835, 850, 856, 908, 924, 948, 983, 995, 1035, 1037, 1076, 1102, 1115, 1118, 1186, 1195, 1217, 1222, 1256, 1275, 1278, 1300, 1326, 1330, 1370, 1378, 1392, 1395, 1402, 1438, 1487, 1490, 1496, 1502, 1510, 1592, 1610, 1618, 3026, 3033, 3046, 3051, 3076, 3084, 3096, 3107, 3123, 3154, 3184, 3214
Zero-point energy: 135.0 kcal/mol
Entropy at 298.15 K (vibrations below 60 cm^-1 counted as 60): 471.7 J/(mol K)
Rotational constants (GHz): 0.784, 0.510, 0.379